Tautomeric equilibria, calculated (isolated molecules, 298.15 K, ±0.02 eV)

| tautomer A | tautomer B | ΔH (A to B) (eV) | ΔG (A to B) (eV) | B at equilibrium (%) |
| --- | --- | --- | --- | --- |
| O=C1CCC(S)CC1CO | OCC1CC(S)CC=C1O | 0.447 | 0.448 | <1 |
| O=C1CCC(S)CC1CO | OCC1=C(O)CCC(S)C1 | 0.382 | 0.374 | <1 |
| O=C1CCC(S)CC1Cc1ccccc1 | OC1=C(Cc2ccccc2)CC(S)CC1 | 0.388 | 0.394 | <1 |
| O=C1CCC(S)CC1Cc1ccccc1 | OC1=CCC(S)CC1Cc1ccccc1 | 0.421 | 0.433 | <1 |
| O=C1CCC(S)CC1Cl | OC1=C(Cl)CC(S)CC1 | 0.214 | 0.214 | <1 |
| O=C1CCC(S)CC1Cl | OC1=CCC(S)CC1Cl | 0.349 | 0.351 | <1 |